## Calculated isomers of C7H16NO3P (isolated molecules, 298.15 K, from a machine-learned potential, ±0.2 kcal/mol)

isomer                       enthalpy above the lowest of these (kcal/mol)
C[P@@](CCO)N(O)[C@@H]1CCCO1  1.4
C[P@@](CCO)N(O)[C@H]1CCCO1   0.0